Computed proton affinities of COC(=O)c1ccc[nH]1 (gas phase, 298.15 K, from a machine-learned potential, ±0.02 eV):

ion formed,atom,proton affinity (eV)
COC(=[OH+])c1ccc[nH]1,O,8.931
C[OH+]C(=O)c1ccc[nH]1,O,7.950